Deprotonation enthalpies (calculated, isolated molecules, 298.15 K, ±0.02 eV):

O=C1CCC(F)CC1F:

ion formed: atom | deprotonation enthalpy (eV)
O=C1[CH-]CC(F)CC1F: C | 15.429
O=C1CCC(F)C[C-]1F: C | 15.564

Nc1cnccc1C1CC1:

[NH-]c1cnccc1C1CC1: N | 15.683